Calculated electron affinities of radicals (gas phase, 298.15 K, ±0.5 kcal/mol)

radical	anion	electron affinity (kcal/mol)
[NH]CC1CCCCS1	[NH-]CC1CCCCS1	23.0